## Conformers (computed, isolated molecules, atoms numbered as in the SMILES, hydrogens last, from a machine-learned potential, ±0.004 eV)

### CC(=O)c1cc2c(c(S(C)(=O)=O)c1)N[C@@H](N)CC[C@@H]2/C=N/O

| conformer | shape | energy above the lowest (eV) |
| --- | --- | --- |
| 1 | C1-C2-C4-C5 -179°; C7-C8-S9-C10 77°; N14-C15-N16-H33 -54°; C18-C19-C20-N21 106°; C20-N21-O22-H41 -180°; hydrogen bond N14-H···O12 2.00 Å | 0.000 |
| 2 | C1-C2-C4-C5 -177°; C7-C8-S9-C10 -78°; N14-C15-N16-H33 73°; C18-C19-C20-N21 103°; C20-N21-O22-H41 -178°; hydrogen bond N14-H···O11 1.94 Å | 0.011 |
| 3 | C1-C2-C4-C5 4°; C7-C8-S9-C10 80°; N14-C15-N16-H33 -59°; C18-C19-C20-N21 106°; C20-N21-O22-H41 -180°; hydrogen bond N14-H···O11 1.99 Å | 0.070 |
| 4 | C1-C2-C4-C5 175°; C7-C8-S9-C10 70°; N14-C15-N16-H33 68°; C18-C19-C20-N21 122°; C20-N21-O22-H41 -178°; hydrogen bond N14-H···O12 2.06 Å | 0.073 |
| 5 | C1-C2-C4-C5 2°; C7-C8-S9-C10 139°; N14-C15-N16-H33 -56°; C18-C19-C20-N21 106°; C20-N21-O22-H41 -180°; hydrogen bond N14-H···O11 1.87 Å | 0.122 |

### CC(=O)c1cc2c(c(S(C)(=O)=O)c1)N[C@@H](N)CC[C@@H]2/C=N\O

| conformer | shape | energy above the lowest (eV) |
| --- | --- | --- |
| 1 | C1-C2-C4-C5 0°; C7-C8-S9-C10 173°; N14-C15-N16-H33 68°; C18-C19-C20-N21 79°; C20-N21-O22-H41 178°; hydrogen bond N14-H···O12 2.10 Å | 0.000 |
| 2 | C1-C2-C4-C5 -175°; C7-C8-S9-C10 -85°; N14-C15-N16-H33 59°; C18-C19-C20-N21 78°; C20-N21-O22-H41 177°; hydrogen bond N14-H···O11 1.94 Å | 0.008 |
| 3 | C1-C2-C4-C5 2°; C7-C8-S9-C10 78°; N14-C15-N16-H33 64°; C18-C19-C20-N21 143°; C20-N21-O22-H41 -178°; hydrogen bond N14-H···O12 1.99 Å | 0.022 |
| 4 | C1-C2-C4-C5 177°; C7-C8-S9-C10 70°; N14-C15-N16-H33 68°; C18-C19-C20-N21 154°; C20-N21-O22-H41 -180°; hydrogen bond N14-H···O12 2.06 Å | 0.025 |
| 5 | C1-C2-C4-C5 180°; C7-C8-S9-C10 78°; N14-C15-N16-H33 -59°; C18-C19-C20-N21 133°; C20-N21-O22-H41 -180°; hydrogen bond N14-H···O12 2.02 Å | 0.030 |

### Nc1ccc(CC(=O)Cc2ccccc2)cc1

| conformer | shape | energy above the lowest (eV) |
| --- | --- | --- |
| 1 | H18-N1-C2-C3 -156°; C4-C5-C6-C7 -68°; C5-C6-C7-O8 130°; C6-C7-C9-C10 92°; C7-C9-C10-C11 57° | 0.000 |
| 2 | H18-N1-C2-C3 157°; C4-C5-C6-C7 -68°; C5-C6-C7-O8 127°; C6-C7-C9-C10 93°; C7-C9-C10-C11 56° | 0.005 |
| 3 | H18-N1-C2-C3 -27°; C4-C5-C6-C7 -69°; C5-C6-C7-O8 128°; C6-C7-C9-C10 104°; C7-C9-C10-C11 70° | 0.011 |
| 4 | H18-N1-C2-C3 156°; C4-C5-C6-C7 62°; C5-C6-C7-O8 -122°; C6-C7-C9-C10 58°; C7-C9-C10-C11 61° | 0.014 |
| 5 | H18-N1-C2-C3 -156°; C4-C5-C6-C7 -62°; C5-C6-C7-O8 118°; C6-C7-C9-C10 -63°; C7-C9-C10-C11 115° | 0.015 |

### NCOc1nnc(C(F)(F)/C=N\O)s1

| conformer | shape | energy above the lowest (eV) |
| --- | --- | --- |
| 1 | H15-N1-C2-O3 59°; N1-C2-O3-C4 69°; C2-O3-C4-N5 -1°; N6-C7-C8-F9 82°; C7-C8-C11-N12 -61° | 0.000 |
| 2 | H15-N1-C2-O3 -62°; N1-C2-O3-C4 178°; C2-O3-C4-N5 0°; N6-C7-C8-F9 -163°; C7-C8-C11-N12 -61° | 0.071 |
| 3 | H15-N1-C2-O3 -66°; N1-C2-O3-C4 70°; C2-O3-C4-N5 -3°; N6-C7-C8-F9 105°; C7-C8-C11-N12 56° | 0.115 |
| 4 | H15-N1-C2-O3 -62°; N1-C2-O3-C4 -179°; C2-O3-C4-N5 0°; N6-C7-C8-F9 106°; C7-C8-C11-N12 56° | 0.188 |

### NC(=O)CC(=O)/C=C/CCO

| conformer | shape | energy above the lowest (eV) |
| --- | --- | --- |
| 1 | H12-N1-C2-O3 170°; N1-C2-C4-C5 80°; C2-C4-C5-O6 -102°; C4-C5-C7-C8 10°; C7-C8-C9-C10 122°; hydrogen bond O11-H···O3 2.08 Å | 0.000 |
| 2 | H12-N1-C2-O3 -170°; N1-C2-C4-C5 -63°; C2-C4-C5-O6 91°; C4-C5-C7-C8 11°; C7-C8-C9-C10 110° | 0.074 |
| 3 | H12-N1-C2-O3 7°; N1-C2-C4-C5 27°; C2-C4-C5-O6 -19°; C4-C5-C7-C8 2°; C7-C8-C9-C10 125°; hydrogen bond N1-H···O6 1.94 Å | 0.090 |
| 4 | H12-N1-C2-O3 -9°; N1-C2-C4-C5 -62°; C2-C4-C5-O6 87°; C4-C5-C7-C8 10°; C7-C8-C9-C10 126° | 0.095 |
| 5 | H12-N1-C2-O3 7°; N1-C2-C4-C5 24°; C2-C4-C5-O6 -17°; C4-C5-C7-C8 2°; C7-C8-C9-C10 107°; hydrogen bond N1-H···O6 1.94 Å | 0.099 |

### NC(=O)CC(=O)/C=C\CCO

| conformer | shape | energy above the lowest (eV) |
| --- | --- | --- |
| 1 | H12-N1-C2-O3 167°; N1-C2-C4-C5 47°; C2-C4-C5-O6 -51°; C4-C5-C7-C8 153°; C7-C8-C9-C10 98°; hydrogen bond N1-H···O6 2.06 Å; hydrogen bond O11-H···O6 1.98 Å | 0.000 |
| 2 | H12-N1-C2-O3 173°; N1-C2-C4-C5 27°; C2-C4-C5-O6 -113°; C4-C5-C7-C8 -159°; C7-C8-C9-C10 82°; hydrogen bond N1-H···O11 2.03 Å; hydrogen bond O11-H···O6 2.18 Å | 0.000 |
| 3 | H12-N1-C2-O3 166°; N1-C2-C4-C5 42°; C2-C4-C5-O6 -39°; C4-C5-C7-C8 159°; C7-C8-C9-C10 95°; hydrogen bond N1-H···O6 2.00 Å | 0.070 |
| 4 | H12-N1-C2-O3 -166°; N1-C2-C4-C5 -40°; C2-C4-C5-O6 37°; C4-C5-C7-C8 -160°; C7-C8-C9-C10 -89°; hydrogen bond N1-H···O6 2.00 Å | 0.076 |